Conformers, calculated (isolated molecules, atoms numbered as in the SMILES, hydrogens last, from a machine-learned potential, ±0.4 kJ/mol)

N=C(C[C@H]1CO1)c1ccc(Cl)cc1

| conformer | shape | relative energy (kJ/mol) |
| --- | --- | --- |
| 1 | N1-C2-C3-C4 12°; C2-C3-C4-C5 -145°; N1-C2-C7-C8 171° | 0.0 |
| 2 | N1-C2-C3-C4 -8°; C2-C3-C4-C5 92°; N1-C2-C7-C8 -171° | 1.6 |
| 3 | N1-C2-C3-C4 -96°; C2-C3-C4-C5 -163°; N1-C2-C7-C8 -10° | 1.7 |
| 4 | N1-C2-C3-C4 -105°; C2-C3-C4-C5 95°; N1-C2-C7-C8 7° | 3.0 |

N=C(CC=O)C(F)F

| conformer | shape | relative energy (kJ/mol) |
| --- | --- | --- |
| 1 | N1-C2-C3-C4 120°; C2-C3-C4-O5 3°; N1-C2-C6-F7 16° | 0.0 |
| 2 | N1-C2-C3-C4 0°; C2-C3-C4-O5 0°; N1-C2-C6-F7 -121°; hydrogen bond N1-H···O5 2.07 Å | 1.4 |
| 3 | N1-C2-C3-C4 85°; C2-C3-C4-O5 -106°; N1-C2-C6-F7 -125° | 5.8 |
| 4 | N1-C2-C3-C4 86°; C2-C3-C4-O5 -152°; N1-C2-C6-F7 -126° | 13.0 |

N=C(CC=O)C(N)=O

| conformer | shape | relative energy (kJ/mol) |
| --- | --- | --- |
| 1 | N1-C2-C3-C4 -1°; C2-C3-C4-O5 1°; N1-C2-C6-N7 0°; C2-C6-N7-H13 -180°; hydrogen bond N1-H···O5 2.04 Å | 0.0 |
| 2 | N1-C2-C3-C4 107°; C2-C3-C4-O5 -113°; N1-C2-C6-N7 3°; C2-C6-N7-H13 -3° | 2.3 |
| 3 | N1-C2-C3-C4 -112°; C2-C3-C4-O5 28°; N1-C2-C6-N7 2°; C2-C6-N7-H13 2° | 3.9 |
| 4 | N1-C2-C3-C4 -104°; C2-C3-C4-O5 -90°; N1-C2-C6-N7 171°; C2-C6-N7-H13 -18°; hydrogen bond N1-H···O8 2.22 Å; hydrogen bond N7-H···O5 2.05 Å | 7.0 |
| 5 | N1-C2-C3-C4 -124°; C2-C3-C4-O5 -164°; N1-C2-C6-N7 -6°; C2-C6-N7-H13 177° | 7.6 |

N=C(CC=O)c1ccc(C(F)(F)F)cc1

| conformer | shape | relative energy (kJ/mol) |
| --- | --- | --- |
| 1 | N1-C2-C3-C4 -85°; C2-C3-C4-O5 -117°; N1-C2-C6-C7 -30°; C8-C9-C10-F11 148° | 0.0 |
| 2 | N1-C2-C3-C4 -102°; C2-C3-C4-O5 -123°; N1-C2-C6-C7 -5°; C8-C9-C10-F11 -68° | 0.1 |
| 3 | N1-C2-C3-C4 0°; C2-C3-C4-O5 0°; N1-C2-C6-C7 0°; C8-C9-C10-F11 -149°; hydrogen bond N1-H···O5 2.01 Å | 3.5 |
| 4 | N1-C2-C3-C4 -119°; C2-C3-C4-O5 -124°; N1-C2-C6-C7 -158°; C8-C9-C10-F11 33° | 3.9 |
| 5 | N1-C2-C3-C4 114°; C2-C3-C4-O5 -2°; N1-C2-C6-C7 -38°; C8-C9-C10-F11 -30° | 4.1 |

N=C(CC=O)c1ccc(Cl)cc1

| conformer | shape | relative energy (kJ/mol) |
| --- | --- | --- |
| 1 | N1-C2-C3-C4 -86°; C2-C3-C4-O5 -119°; N1-C2-C6-C7 -28° | 0.0 |
| 2 | N1-C2-C3-C4 101°; C2-C3-C4-O5 125°; N1-C2-C6-C7 -175° | 0.3 |
| 3 | N1-C2-C3-C4 -118°; C2-C3-C4-O5 -126°; N1-C2-C6-C7 -159° | 3.4 |
| 4 | N1-C2-C3-C4 -14°; C2-C3-C4-O5 131°; N1-C2-C6-C7 -153° | 4.1 |
| 5 | N1-C2-C3-C4 -1°; C2-C3-C4-O5 0°; N1-C2-C6-C7 -180°; hydrogen bond N1-H···O5 2.02 Å | 4.4 |

N=C(CCC(=O)O)C(F)F

| conformer | shape | relative energy (kJ/mol) |
| --- | --- | --- |
| 1 | N1-C2-C3-C4 46°; C2-C3-C4-C5 65°; C3-C4-C5-O6 -1°; C4-C5-O7-H16 180°; N1-C2-C8-F9 125° | 0.0 |
| 2 | N1-C2-C3-C4 -85°; C2-C3-C4-C5 72°; C3-C4-C5-O6 10°; C4-C5-O7-H16 -179°; N1-C2-C8-F9 -118° | 3.3 |
| 3 | N1-C2-C3-C4 1°; C2-C3-C4-C5 70°; C3-C4-C5-O6 22°; C4-C5-O7-H16 -178°; N1-C2-C8-F9 -6° | 5.6 |
| 4 | N1-C2-C3-C4 3°; C2-C3-C4-C5 -174°; C3-C4-C5-O6 8°; C4-C5-O7-H16 -179°; N1-C2-C8-F9 0° | 6.4 |